Enthalpies of isomers, calculated (isolated molecules, 298.15 K, ±0.2 kcal/mol):

C9H12N2O2S

| isomer | ΔH relative to the lowest isomer listed (kcal/mol) |
| --- | --- |
| CO/C(CC(N)=O)=N/Cc1cccs1 | 0.0 |
| CO/C(CC(N)=O)=N\Cc1cccs1 | 2.5 |

C9H17N

| isomer | ΔH relative to the lowest isomer listed (kcal/mol) |
| --- | --- |
| C=CC/C(CC(C)C)=N\C | 0.0 |
| C=CC/C(CC(C)C)=N/C | 0.3 |